Hydrolysis of the C(=O)-N bond with O by substituent (computed, gas phase, 298.15 K, ±0.6 kcal/mol)

{"substituent": "dimethylamino", "molecule": "CN(C)CN(C=O)CCCl", "product": "CN(C)CNCCCl + O=CO", "reaction_enthalpy_kcal_per_mol": 8.8}
{"substituent": "aminomethyl", "molecule": "NCCN(C=O)CCCl", "product": "NCCNCCCl + O=CO", "reaction_enthalpy_kcal_per_mol": 7.3}
{"substituent": "acetoxy", "molecule": "CC(=O)OCN(C=O)CCCl", "product": "CC(=O)OCNCCCl + O=CO", "reaction_enthalpy_kcal_per_mol": 6.3}
{"substituent": "formyl", "molecule": "O=CCN(C=O)CCCl", "product": "O=CCNCCCl + O=CO", "reaction_enthalpy_kcal_per_mol": 7.3}
{"substituent": "methoxymethyl", "molecule": "COCCN(C=O)CCCl", "product": "COCCNCCCl + O=CO", "reaction_enthalpy_kcal_per_mol": 8.3}
{"substituent": "4-fluorophenyl", "molecule": "O=CN(CCCl)Cc1ccc(F)cc1", "product": "Fc1ccc(CNCCCl)cc1 + O=CO", "reaction_enthalpy_kcal_per_mol": 8.1}
{"substituent": "amino", "molecule": "NCN(C=O)CCCl", "product": "NCNCCCl + O=CO", "reaction_enthalpy_kcal_per_mol": 8.5}
{"substituent": "H", "molecule": "CN(C=O)CCCl", "product": "CNCCCl + O=CO", "reaction_enthalpy_kcal_per_mol": 8.4}
{"substituent": "tert-butyl", "molecule": "CC(C)(C)CN(C=O)CCCl", "product": "CC(C)(C)CNCCCl + O=CO", "reaction_enthalpy_kcal_per_mol": 8.8}
{"substituent": "mercapto", "molecule": "O=CN(CS)CCCl", "product": "O=CO + SCNCCCl", "reaction_enthalpy_kcal_per_mol": 8.4}